**Conformers (computed, gas phase, atoms numbered as in the SMILES, hydrogens last, machine-learned potential, ±0.004 eV)**

CC(C)O/N=C\[C@]12C[C@H](Br)OC[C@H]1CCN2

conformer: shape, ΔE (eV)
1: C1-C2-O4-N5 166°; C2-O4-N5-C6 175°; N5-C6-C7-C8 -68°; hydrogen bond N16-H···O4 2.16 Å, 0.000
2: C1-C2-O4-N5 167°; C2-O4-N5-C6 178°; N5-C6-C7-C8 163°, 0.090
3: C1-C2-O4-N5 -63°; C2-O4-N5-C6 -178°; N5-C6-C7-C8 180°; hydrogen bond N16-H···O4 2.29 Å, 0.101

CC(C)O/N=C\c1nc(CN)ccc1CO

1: C1-C2-O4-N5 165°; C2-O4-N5-C6 170°; N5-C6-C7-N8 -124°; N8-C9-C10-N11 52°; C9-C10-N11-H27 62°; hydrogen bond O16-H···O4 2.12 Å, 0.000
2: C1-C2-O4-N5 73°; C2-O4-N5-C6 -169°; N5-C6-C7-N8 124°; N8-C9-C10-N11 -161°; C9-C10-N11-H27 -169°; hydrogen bond O16-H···O4 2.10 Å, 0.013
3: C1-C2-O4-N5 165°; C2-O4-N5-C6 170°; N5-C6-C7-N8 -124°; N8-C9-C10-N11 -49°; C9-C10-N11-H27 169°; hydrogen bond O16-H···O4 2.11 Å, 0.026
4: C1-C2-O4-N5 -62°; C2-O4-N5-C6 179°; N5-C6-C7-N8 -125°; N8-C9-C10-N11 51°; C9-C10-N11-H27 63°; hydrogen bond O16-H···O4 2.07 Å, 0.039

CC(C)O/N=C/c1nnc(C(=O)OC(=O)O)nc1[N+](=O)[O-]

1: C1-C2-O4-N5 -68°; C2-O4-N5-C6 178°; N5-C6-C7-N8 -177°; N9-C10-C11-O12 -150°; C10-C11-O13-C14 48°, 0.000
2: C1-C2-O4-N5 -170°; C2-O4-N5-C6 -178°; N5-C6-C7-N8 178°; N9-C10-C11-O12 -146°; C10-C11-O13-C14 46°, 0.001
3: C1-C2-O4-N5 -69°; C2-O4-N5-C6 179°; N5-C6-C7-N8 -172°; N9-C10-C11-O12 -178°; C10-C11-O13-C14 -180°; hydrogen bond O16-H···O12 1.68 Å, 0.006
4: C1-C2-O4-N5 62°; C2-O4-N5-C6 -180°; N5-C6-C7-N8 -177°; N9-C10-C11-O12 -170°; C10-C11-O13-C14 -180°; hydrogen bond O16-H···O12 1.68 Å, 0.009
5: C1-C2-O4-N5 170°; C2-O4-N5-C6 179°; N5-C6-C7-N8 -174°; N9-C10-C11-O12 8°; C10-C11-O13-C14 -180°; hydrogen bond O16-H···O12 1.68 Å, 0.013

CC(C)ONC1CCC1

1: C1-C2-O4-N5 -168°; C2-O4-N5-C6 126°; O4-N5-C6-C7 45°, 0.000
2: C1-C2-O4-N5 171°; C2-O4-N5-C6 127°; O4-N5-C6-C7 62°, 0.016
3: C1-C2-O4-N5 71°; C2-O4-N5-C6 129°; O4-N5-C6-C7 178°, 0.026
4: C1-C2-O4-N5 172°; C2-O4-N5-C6 139°; O4-N5-C6-C7 174°, 0.032
5: C1-C2-O4-N5 168°; C2-O4-N5-C6 -134°; O4-N5-C6-C7 175°, 0.036